**Molecules in contact, computed (isolated molecules, best geometry found, against the relaxed molecules far apart, machine-learned potential, ±0.4 kJ/mol)**

pair: interaction energy (kJ/mol) | closest contact
- CC(=O)[O-] (acetate) with O=c1cccc[nH]1 (2-pyridone): -105.6 | O···H 1.50 Å
- [O-][N+]#CCCO with CC(N)=O (acetamide): -48.3 | H···O 1.76 Å